# Geometry and vibrations, computed (isolated molecules, Å, at the energy minimum)

## CO[C@H](CN)N=O, C3H8N2O2

15
C3H8N2O2
H 0.526 2.123 1.351
N -1.071 -0.116 1.293
H 1.471 -2.415 -0.769
C -0.398 1.513 -0.366
H 1.546 1.575 0.210
C 0.489 -2.039 -0.500
H 0.177 -2.491 0.441
H -0.231 1.638 -1.435
N 0.704 2.117 0.356
C -0.581 0.014 -0.117
H -0.224 -2.299 -1.286
O 0.610 -0.630 -0.386
O -0.285 -0.644 2.040
H -1.412 -0.373 -0.721
H -1.323 2.026 -0.111

Harmonic vibrations (cm^-1): 88, 116, 121, 178, 226, 288, 320, 363, 383, 624, 769, 782, 866, 889, 961, 1057, 1106, 1180, 1188, 1198, 1252, 1272, 1367, 1386, 1406, 1485, 1486, 1501, 1520, 1600, 1673, 3002, 3023, 3070, 3100, 3122, 3156, 3511, 3596
Zero-point energy: 77.5 kcal/mol
Entropy at 298.15 K (vibrations below 60 cm^-1 counted as 60): 369.3 J/(mol K)
Rotational constants (GHz): 3.576, 2.288, 1.742

## COC[C@H](C)N=O, C4H9NO2

16
C4H9NO2
H 0.074 -0.608 3.045
H -1.371 -0.296 -0.368
H -1.421 -0.708 2.109
H -0.621 0.853 2.336
C -0.356 0.115 -0.302
C 0.345 -0.448 0.909
C -0.455 -0.212 2.180
H -0.113 1.457 -2.540
C -0.136 0.366 -2.608
H -1.169 0.045 -2.777
N 1.621 0.309 1.068
O 0.393 -0.224 -1.442
O 2.578 -0.396 1.267
H 0.585 -1.502 0.767
H 0.480 0.044 -3.441
H -0.435 1.205 -0.203

Harmonic vibrations (cm^-1): 62, 88, 113, 176, 204, 233, 335, 359, 391, 479, 602, 826, 926, 968, 996, 1088, 1137, 1158, 1181, 1201, 1243, 1277, 1320, 1346, 1407, 1429, 1481, 1499, 1501, 1507, 1509, 1522, 1598, 2980, 2998, 3019, 3048, 3055, 3080, 3129, 3136, 3146
Zero-point energy: 84.0 kcal/mol
Entropy at 298.15 K (vibrations below 60 cm^-1 counted as 60): 380.5 J/(mol K)
Rotational constants (GHz): 4.264, 1.659, 1.276

## COC[C@H](CC#N)N=O, C5H8N2O2

17
C5H8N2O2
O -0.160 1.389 0.223
H 0.247 -1.536 -1.335
N 1.518 -1.012 0.189
C -0.945 -1.413 0.481
H -1.061 -0.727 1.318
C -0.024 0.528 -0.881
H -0.943 0.582 -1.466
H 0.805 2.709 1.407
H 1.268 2.796 -0.305
C 0.168 -0.922 -0.434
H 1.867 1.468 0.712
H -0.703 -2.394 0.886
C -2.203 -1.492 -0.256
N -3.177 -1.542 -0.875
O 1.513 -1.381 1.337
C 1.016 2.124 0.518
H 0.812 0.826 -1.518

Harmonic vibrations (cm^-1): 51, 68, 95, 128, 144, 174, 260, 275, 320, 367, 436, 513, 594, 691, 800, 887, 924, 967, 973, 1075, 1108, 1173, 1190, 1212, 1240, 1254, 1314, 1329, 1390, 1405, 1468, 1482, 1502, 1506, 1520, 1593, 2299, 3017, 3039, 3056, 3083, 3086, 3101, 3136, 3150
Zero-point energy: 83.5 kcal/mol
Entropy at 298.15 K (vibrations below 60 cm^-1 counted as 60): 414.8 J/(mol K)
Rotational constants (GHz): 2.248, 1.205, 0.893

## COC[C@H](CCCO)N=O, C6H13NO3

23
C6H13NO3
H 0.291 -2.586 0.167
H 0.437 0.034 -1.401
H -0.777 -2.139 -1.147
C -0.082 1.501 0.854
O -2.559 -0.699 0.527
C -0.425 0.058 0.566
H 1.043 -3.664 -1.885
H 0.294 3.540 2.444
O -0.919 1.954 1.889
O 1.202 -1.925 -3.007
C 0.512 -0.540 -0.477
H 2.244 -2.475 -1.384
C 0.238 -2.011 -0.761
H -0.233 2.099 -0.053
H -1.409 3.602 2.947
H 1.536 -0.426 -0.114
H -0.971 3.924 1.255
C 1.226 -2.594 -1.755
N -1.793 0.056 -0.021
C -0.736 3.328 2.141
H 0.973 1.580 1.143
H 0.351 -2.088 -3.418
H -0.442 -0.528 1.487

Harmonic vibrations (cm^-1): 36, 56, 70, 82, 103, 120, 158, 231, 237, 274, 286, 338, 361, 392, 456, 578, 604, 762, 840, 894, 914, 994, 1013, 1060, 1088, 1095, 1112, 1138, 1170, 1182, 1199, 1225, 1252, 1278, 1300, 1317, 1354, 1358, 1390, 1415, 1421, 1425, 1480, 1483, 1497, 1501, 1508, 1518, 1523, 1594, 2982, 2998, 3022, 3022, 3032, 3040, 3055, 3064, 3067, 3093, 3100, 3147, 3840
Zero-point energy: 123.1 kcal/mol
Entropy at 298.15 K (vibrations below 60 cm^-1 counted as 60): 464.1 J/(mol K)
Rotational constants (GHz): 2.503, 0.551, 0.486

## COC[C@H](CS(C)(=O)=O)N=O, C5H11NO4S

22
C5H11NO4S
H -0.744 0.971 -1.254
O -1.231 0.909 2.168
N 1.874 1.888 -0.717
H -2.577 -0.780 -0.595
C 0.854 1.254 0.188
H -0.778 2.523 -0.423
H -2.821 -1.149 1.136
H 0.803 -0.627 1.230
H 1.067 -2.767 0.049
S -1.807 0.904 0.851
C 1.470 -2.204 -0.800
H 1.007 1.754 1.147
O 1.414 2.481 -1.657
O 0.962 -0.887 -0.822
C 1.293 -0.186 0.356
H 2.560 -2.201 -0.733
H 1.166 -2.683 -1.726
H -1.200 -1.340 0.399
C -0.565 1.462 -0.300
H 2.375 -0.204 0.524
C -2.123 -0.771 0.392
O -2.999 1.652 0.588

Harmonic vibrations (cm^-1): 48, 59, 77, 115, 136, 149, 180, 194, 220, 239, 279, 304, 344, 366, 437, 477, 517, 603, 646, 734, 794, 830, 890, 919, 975, 984, 1003, 1067, 1131, 1163, 1181, 1186, 1210, 1214, 1253, 1274, 1313, 1357, 1370, 1385, 1416, 1449, 1453, 1465, 1483, 1501, 1513, 1534, 1606, 3000, 3008, 3048, 3064, 3067, 3067, 3086, 3145, 3151, 3172, 3187
Zero-point energy: 108.7 kcal/mol
Entropy at 298.15 K (vibrations below 60 cm^-1 counted as 60): 469.9 J/(mol K)
Rotational constants (GHz): 1.254, 0.727, 0.548